Calculated isomers of C17H26F3NO3 (gas phase, 298.15 K, ±4 kJ/mol):

isomer: ΔH relative to the lowest isomer listed (kJ/mol)
N#C[C@H](O)CC[C@H]1C[C@@H](O)CC[C@H]2[C@@H]1C[C@@H](CO)C[C@H]2C(F)(F)F: 0
C#CCC(C)(C)[C@H]1CCC[C@H](OC(F)(F)F)[C@H]2CO[C@H](OC)N[C@H]21: 192